# Conformers (calculated, gas phase, atoms numbered as in the SMILES, hydrogens last, from a machine-learned potential, ±0.1 kcal/mol)

## CS(=O)(=O)CC(=O)NCc1ccccc1

| conformer | shape | ΔE (kcal/mol) |
| --- | --- | --- |
| 1 | C1-S2-C5-C6 -51°; S2-C5-C6-O7 120°; C5-C6-N8-C9 164°; C6-N8-C9-C10 -76°; N8-C9-C10-C11 -81°; hydrogen bond N8-H···O3 2.11 Å | 0.00 |
| 2 | C1-S2-C5-C6 63°; S2-C5-C6-O7 -95°; C5-C6-N8-C9 -171°; C6-N8-C9-C10 -178°; N8-C9-C10-C11 -85° | 2.57 |
| 3 | C1-S2-C5-C6 64°; S2-C5-C6-O7 -88°; C5-C6-N8-C9 -171°; C6-N8-C9-C10 -162°; N8-C9-C10-C11 -97° | 2.63 |

## CS(=O)(=O)CNC(=O)CBr

| conformer | shape | ΔE (kcal/mol) |
| --- | --- | --- |
| 1 | C1-S2-C5-N6 67°; S2-C5-N6-C7 -98°; C5-N6-C7-O8 -2°; N6-C7-C9-Br10 -9° | 0.00 |
| 2 | C1-S2-C5-N6 -70°; S2-C5-N6-C7 98°; C5-N6-C7-O8 1°; N6-C7-C9-Br10 2° | 0.02 |
| 3 | C1-S2-C5-N6 179°; S2-C5-N6-C7 -107°; C5-N6-C7-O8 -9°; N6-C7-C9-Br10 6° | 2.95 |

## CS(=O)(=O)CNC(=O)CC(N)=O

| conformer | shape | ΔE (kcal/mol) |
| --- | --- | --- |
| 1 | C1-S2-C5-N6 68°; S2-C5-N6-C7 -94°; C5-N6-C7-O8 0°; N6-C7-C9-C10 -33°; C7-C9-C10-N11 -135°; hydrogen bond N6-H···O12 1.93 Å | 0.00 |
| 2 | C1-S2-C5-N6 67°; S2-C5-N6-C7 -97°; C5-N6-C7-O8 2°; N6-C7-C9-C10 34°; C7-C9-C10-N11 136°; hydrogen bond N6-H···O12 1.95 Å | 0.01 |
| 3 | C1-S2-C5-N6 66°; S2-C5-N6-C7 -100°; C5-N6-C7-O8 -4°; N6-C7-C9-C10 -125°; C7-C9-C10-N11 -42°; hydrogen bond N11-H···O8 2.05 Å | 0.38 |
| 4 | C1-S2-C5-N6 -69°; S2-C5-N6-C7 99°; C5-N6-C7-O8 3°; N6-C7-C9-C10 -126°; C7-C9-C10-N11 -43°; hydrogen bond N11-H···O8 2.04 Å | 0.40 |

## CS(=O)(=O)CNC(=O)CCc1ccccc1

| conformer | shape | ΔE (kcal/mol) |
| --- | --- | --- |
| 1 | C1-S2-C5-N6 -65°; S2-C5-N6-C7 102°; C5-N6-C7-O8 6°; N6-C7-C9-C10 139°; C7-C9-C10-C11 -59° | 0.00 |
| 2 | C1-S2-C5-N6 -66°; S2-C5-N6-C7 104°; C5-N6-C7-O8 8°; N6-C7-C9-C10 142°; C7-C9-C10-C11 -60° | 0.00 |
| 3 | C1-S2-C5-N6 72°; S2-C5-N6-C7 -90°; C5-N6-C7-O8 -3°; N6-C7-C9-C10 -58°; C7-C9-C10-C11 77° | 1.52 |
| 4 | C1-S2-C5-N6 67°; S2-C5-N6-C7 -100°; C5-N6-C7-O8 1°; N6-C7-C9-C10 114°; C7-C9-C10-C11 -62° | 1.59 |
| 5 | C1-S2-C5-N6 -67°; S2-C5-N6-C7 98°; C5-N6-C7-O8 2°; N6-C7-C9-C10 -122°; C7-C9-C10-C11 64° | 1.63 |

## CS(=O)(=O)CNC(=O)CN[N+](=O)[O-]

| conformer | shape | ΔE (kcal/mol) |
| --- | --- | --- |
| 1 | C1-S2-C5-N6 68°; S2-C5-N6-C7 -102°; C5-N6-C7-O8 -7°; N6-C7-C9-N10 -154°; C7-C9-N10-N11 57° | 0.00 |
| 2 | C1-S2-C5-N6 67°; S2-C5-N6-C7 -102°; C5-N6-C7-O8 -8°; N6-C7-C9-N10 -24°; C7-C9-N10-N11 -83° | 1.08 |
| 3 | C1-S2-C5-N6 73°; S2-C5-N6-C7 -96°; C5-N6-C7-O8 -4°; N6-C7-C9-N10 158°; C7-C9-N10-N11 -62° | 1.89 |

## CS(=O)(=O)CNC(=O)CS

| conformer | shape | ΔE (kcal/mol) |
| --- | --- | --- |
| 1 | C1-S2-C5-N6 73°; S2-C5-N6-C7 -95°; C5-N6-C7-O8 -4°; N6-C7-C9-S10 -19°; C7-C9-S10-H19 -69° | 0.00 |
| 2 | C1-S2-C5-N6 -68°; S2-C5-N6-C7 97°; C5-N6-C7-O8 2°; N6-C7-C9-S10 -12°; C7-C9-S10-H19 -73° | 0.35 |
| 3 | C1-S2-C5-N6 65°; S2-C5-N6-C7 -99°; C5-N6-C7-O8 -9°; N6-C7-C9-S10 -102°; C7-C9-S10-H19 -61° | 0.75 |
| 4 | C1-S2-C5-N6 71°; S2-C5-N6-C7 -97°; C5-N6-C7-O8 -2°; N6-C7-C9-S10 108°; C7-C9-S10-H19 55° | 1.71 |